Electron affinities of radicals (computed, gas phase, 298.15 K, from a machine-learned potential, ±0.6 kcal/mol)

| radical | anion | electron affinity (kcal/mol) |
| --- | --- | --- |
| [NH]Cc1ccc2nc(CO)[nH]c2c1 | [NH-]Cc1ccc2nc(CO)[nH]c2c1 | 26.1 |
| NCc1ccc2nc(C[O])[nH]c2c1 | NCc1ccc2nc(C[O-])[nH]c2c1 | 65.0 |
| O=C(S)[CH]c1ccc([N+](=O)[O-])cc1 | O=C(S)[CH-]c1ccc([N+](=O)[O-])cc1 | 71.2 |
| O=C([S])Cc1ccc([N+](=O)[O-])cc1 | O=C([S-])Cc1ccc([N+](=O)[O-])cc1 | 78.6 |
| NCc1ccc2c(c1)[N]C(CO)=N2 | NCc1ccc2nc(CO)[n-]c2c1 | 79.4 |